Bond lengths and angles of C=Cc1nc(C(=O)O)cs1 (calculated, gas phase, atoms numbered as in the SMILES, hydrogens last)

{"bond": "C1=C2", "length_angstrom": 1.335}
{"bond": "C2-C3", "length_angstrom": 1.456}
{"bond": "C3:N4", "length_angstrom": 1.308}
{"bond": "N4:C5", "length_angstrom": 1.370}
{"bond": "C5-C6", "length_angstrom": 1.486}
{"bond": "C6=O7", "length_angstrom": 1.200}
{"bond": "C6-O8", "length_angstrom": 1.340}
{"bond": "C5:C9", "length_angstrom": 1.362}
{"bond": "C9:S10", "length_angstrom": 1.705}
{"bond": "S10:C3", "length_angstrom": 1.735}

{"angle": "C1-C2-C3", "value_degrees": 124.9}
{"angle": "C2-C3-N4", "value_degrees": 122.8}
{"angle": "C2-C3-S10", "value_degrees": 123.5}
{"angle": "N4-C3-S10", "value_degrees": 113.7}
{"angle": "C3-N4-C5", "value_degrees": 111.0}
{"angle": "N4-C5-C6", "value_degrees": 119.2}
{"angle": "N4-C5-C9", "value_degrees": 115.9}
{"angle": "C6-C5-C9", "value_degrees": 124.9}
{"angle": "C5-C6-O7", "value_degrees": 123.5}
{"angle": "C5-C6-O8", "value_degrees": 113.8}
{"angle": "O7-C6-O8", "value_degrees": 122.7}
{"angle": "C5-C9-S10", "value_degrees": 109.5}
{"angle": "C9-S10-C3", "value_degrees": 90.0}